**Bond lengths and angles (calculated, gas phase, atoms numbered as in the SMILES, hydrogens last)**

C[Si](C)(C)[C@@]12CCC[C@H]3CCCCC[C@@H]3[C@H]1CC2:

bond: length (Å)
- C1-Si2: 1.877
- Si2-C3: 1.876
- Si2-C4: 1.875
- Si2-C5: 1.906
- C5-C6: 1.524
- C6-C7: 1.534
- C7-C8: 1.535
- C8-C9: 1.544
- C9-C10: 1.531
- C10-C11: 1.530
- C11-C12: 1.531
- C12-C13: 1.529
- C13-C14: 1.528
- C14-C15: 1.531
- C15-C16: 1.515
- C16-C17: 1.541
- C17-C18: 1.546
- C16-C5: 1.554
- C18-C5: 1.565
- C15-C9: 1.554

angle: value (degrees)
- C1-Si2-C3: 106.2
- C1-Si2-C4: 106.4
- C1-Si2-C5: 116.7
- C3-Si2-C4: 107.5
- C3-Si2-C5: 113.2
- C4-Si2-C5: 106.3
- Si2-C5-C6: 111.7
- Si2-C5-C16: 119.1
- Si2-C5-C18: 106.7
- C6-C5-C16: 112.5
- C6-C5-C18: 118.8
- C16-C5-C18: 86.1
- C5-C6-C7: 112.8
- C6-C7-C8: 115.3

C[Si](C)(C)[C@@]12CCC[C@H]3CCCCC[C@H]3[C@@H]1CC2:

bond: length (Å)
- C1-Si2: 1.872
- Si2-C3: 1.875
- Si2-C4: 1.875
- Si2-C5: 1.895
- C5-C6: 1.524
- C6-C7: 1.524
- C7-C8: 1.529
- C8-C9: 1.535
- C9-C10: 1.532
- C10-C11: 1.530
- C11-C12: 1.521
- C12-C13: 1.520
- C13-C14: 1.528
- C14-C15: 1.537
- C15-C16: 1.539
- C16-C17: 1.551
- C17-C18: 1.541
- C16-C5: 1.572
- C18-C5: 1.558
- C15-C9: 1.568

angle: value (degrees)
- C1-Si2-C3: 109.6
- C1-Si2-C4: 108.7
- C1-Si2-C5: 108.3
- C3-Si2-C4: 105.6
- C3-Si2-C5: 113.8
- C4-Si2-C5: 110.7
- Si2-C5-C6: 113.4
- Si2-C5-C16: 112.5
- Si2-C5-C18: 110.3
- C6-C5-C16: 116.5
- C6-C5-C18: 113.4
- C16-C5-C18: 88.3
- C5-C6-C7: 114.2
- C6-C7-C8: 112.5

C[Si](C)(C)[C@@]12CCCC[C@@H](C(F)F)C[C@H]1OC[C@@H](B(O)O)CN2:

bond: length (Å)
- C1-Si2: 1.871
- Si2-C3: 1.875
- Si2-C4: 1.871
- Si2-C5: 1.924
- C5-C6: 1.546
- C6-C7: 1.542
- C7-C8: 1.541
- C8-C9: 1.536
- C9-C10: 1.538
- C10-C11: 1.510
- C11-F12: 1.365
- C11-F13: 1.362
- C10-C14: 1.524
- C14-C15: 1.530
- C15-O16: 1.424
- O16-C17: 1.420
- C17-C18: 1.530
- C18-B19: 1.584
- B19-O20: 1.361
- B19-O21: 1.368
- C18-C22: 1.542
- C22-N23: 1.461
- C15-C5: 1.533
- N23-C5: 1.482

angle: value (degrees)
- C1-Si2-C3: 107.0
- C1-Si2-C4: 107.8
- C1-Si2-C5: 114.6
- C3-Si2-C4: 108.2
- C3-Si2-C5: 112.2
- C4-Si2-C5: 106.8
- Si2-C5-C6: 106.9
- Si2-C5-C15: 115.5
- Si2-C5-N23: 106.3
- C6-C5-C15: 109.9
- C6-C5-N23: 105.6
- C15-C5-N23: 112.2
- C5-C6-C7: 117.7
- C6-C7-C8: 118.0

C[Si](C)(C)[C@@]12CCCC[C@H](C(F)F)C[C@@H]1OC[C@@H](B(O)O)CN2:

bond: length (Å)
- C1-Si2: 1.875
- Si2-C3: 1.880
- Si2-C4: 1.875
- Si2-C5: 1.942
- C5-C6: 1.549
- C6-C7: 1.539
- C7-C8: 1.530
- C8-C9: 1.527
- C9-C10: 1.532
- C10-C11: 1.511
- C11-F12: 1.363
- C11-F13: 1.364
- C10-C14: 1.532
- C14-C15: 1.535
- C15-O16: 1.432
- O16-C17: 1.422
- C17-C18: 1.530
- C18-B19: 1.579
- B19-O20: 1.367
- B19-O21: 1.368
- C18-C22: 1.525
- C22-N23: 1.464
- C15-C5: 1.542
- N23-C5: 1.473

angle: value (degrees)
- C1-Si2-C3: 105.3
- C1-Si2-C4: 107.0
- C1-Si2-C5: 118.9
- C3-Si2-C4: 108.8
- C3-Si2-C5: 108.1
- C4-Si2-C5: 108.4
- Si2-C5-C6: 105.0
- Si2-C5-C15: 106.8
- Si2-C5-N23: 116.0
- C6-C5-C15: 113.1
- C6-C5-N23: 105.5
- C15-C5-N23: 110.5
- C5-C6-C7: 118.3
- C6-C7-C8: 114.8